Effects of one substituent, computed (gas phase, 298.15 K, ±1.9 kJ/mol)

Bond dissociation enthalpy

substituent: molecule; product; bond dissociation enthalpy (kJ/mol)
ethyl: CCCNCCN; CCC[NH] + [CH2]CN; 348.0
aminomethyl: NCCNCCN; [CH2]CN + [NH]CCN; 349.5
hydroxymethyl: NCCNCCO; [CH2]CN + [NH]CCO; 350.8
benzyl: NCCNCCc1ccccc1; [CH2]CN + [NH]CCc1ccccc1; 352.3
phenyl: NCCNCc1ccccc1; [CH2]CN + [NH]Cc1ccccc1; 355.4
methoxy: COCNCCN; COC[NH] + [CH2]CN; 360.5
hydroxy: NCCNCO; [CH2]CN + [NH]CO; 364.9
acetoxy: CC(=O)OCNCCN; CC(=O)OC[NH] + [CH2]CN; 368.5

silyl: N=C(CC(=O)O)OC[SiH3]; N=[C]CC(=O)O + [O]C[SiH3]; 384.1
cyclopropyl: N=C(CC(=O)O)OCC1CC1; N=[C]CC(=O)O + [O]CC1CC1; 413.2
isopropyl: CC(C)COC(=N)CC(=O)O; CC(C)C[O] + N=[C]CC(=O)O; 414.0
4-(trifluoromethyl)phenyl: N=C(CC(=O)O)OCc1ccc(C(F)(F)F)cc1; N=[C]CC(=O)O + [O]Cc1ccc(C(F)(F)F)cc1; 414.8
2-oxopropyl: CC(=O)CCOC(=N)CC(=O)O; CC(=O)CC[O] + N=[C]CC(=O)O; 415.0
H: COC(=N)CC(=O)O; C[O] + N=[C]CC(=O)O; 415.4
amino: N=C(CC(=O)O)OCN; N=[C]CC(=O)O + NC[O]; 418.5
cyano: N#CCOC(=N)CC(=O)O; N#CC[O] + N=[C]CC(=O)O; 420.5

Deprotonation enthalpy

substituent: molecule; product; deprotonation enthalpy (kJ/mol)
nitro: NCCSC[N+](=O)[O-]; NCCS[CH-][N+](=O)[O-]; 1432.0
formyl: NCCSCC=O; NCCS[CH-]C=O; 1449.9
carboxy: NCCSCC(=O)O; NCCS[CH-]C(=O)O; 1465.4
methylsulfonyl: CS(=O)(=O)CSCCN; CS(=O)(=O)[CH-]SCCN; 1469.5
acetyl: CC(=O)CSCCN; CC(=O)[CH-]SCCN; 1481.2
methoxycarbonyl: COC(=O)CSCCN; COC(=O)[CH-]SCCN; 1482.8
cyano: N#CCSCCN; N#C[CH-]SCCN; 1485.4
carbamoyl: NCCSCC(N)=O; NCCS[CH-]C(N)=O; 1504.4